Computed conformers (isolated molecules, atoms numbered as in the SMILES, hydrogens last, from a machine-learned potential, ±0.1 kcal/mol)

COC[C@H]1CSCS1

| conformer | shape | energy above the lowest (kcal/mol) |
| --- | --- | --- |
| 1 | C1-O2-C3-C4 -177°; O2-C3-C4-C5 61° | 0.00 |
| 2 | C1-O2-C3-C4 180°; O2-C3-C4-C5 63° | 0.71 |
| 3 | C1-O2-C3-C4 77°; O2-C3-C4-C5 59° | 1.33 |
| 4 | C1-O2-C3-C4 81°; O2-C3-C4-C5 63° | 1.85 |
| 5 | C1-O2-C3-C4 175°; O2-C3-C4-C5 170° | 2.10 |

COC(=O)c1nc([C@H](O)Br)ncc1Nc1ncc(OC)s1

| conformer | shape | energy above the lowest (kcal/mol) |
| --- | --- | --- |
| 1 | C1-O2-C3-O4 0°; O2-C3-C5-N6 3°; N6-C7-C8-O9 -154°; C7-C8-O9-H26 -32°; C12-C13-N14-C15 -2°; hydrogen bond O9-H···N11 2.12 Å; hydrogen bond N14-H···O4 1.82 Å | 0.00 |
| 2 | C1-O2-C3-O4 0°; O2-C3-C5-N6 1°; N6-C7-C8-O9 -152°; C7-C8-O9-H26 -32°; C12-C13-N14-C15 3°; hydrogen bond O9-H···N11 2.13 Å; hydrogen bond N14-H···O4 1.82 Å | 1.18 |
| 3 | C1-O2-C3-O4 0°; O2-C3-C5-N6 5°; N6-C7-C8-O9 22°; C7-C8-O9-H26 -28°; C12-C13-N14-C15 -14°; hydrogen bond O9-H···N6 2.09 Å; hydrogen bond N14-H···O4 1.90 Å | 2.94 |
| 4 | C1-O2-C3-O4 -1°; O2-C3-C5-N6 -7°; N6-C7-C8-O9 24°; C7-C8-O9-H26 -30°; C12-C13-N14-C15 15°; hydrogen bond O9-H···N6 2.10 Å; hydrogen bond N14-H···O4 1.89 Å | 3.03 |
| 5 | C1-O2-C3-O4 1°; O2-C3-C5-N6 10°; N6-C7-C8-O9 -154°; C7-C8-O9-H26 -32°; C12-C13-N14-C15 -17°; hydrogen bond O9-H···N11 2.13 Å; hydrogen bond N14-H···O4 1.88 Å | 3.44 |

O=C(/C=C/Br)CCCO

| conformer | shape | energy above the lowest (kcal/mol) |
| --- | --- | --- |
| 1 | O1-C2-C3-C4 -177°; O1-C2-C6-C7 86°; C2-C6-C7-C8 -51°; C6-C7-C8-O9 -50°; C7-C8-O9-H18 78°; hydrogen bond O9-H···O1 2.16 Å | 0.00 |
| 2 | O1-C2-C3-C4 179°; O1-C2-C6-C7 -4°; C2-C6-C7-C8 -84°; C6-C7-C8-O9 50°; C7-C8-O9-H18 42°; hydrogen bond O9-H···O1 2.15 Å | 0.02 |
| 3 | O1-C2-C3-C4 -1°; O1-C2-C6-C7 -88°; C2-C6-C7-C8 52°; C6-C7-C8-O9 50°; C7-C8-O9-H18 -78°; hydrogen bond O9-H···O1 2.17 Å | 0.14 |
| 4 | O1-C2-C3-C4 1°; O1-C2-C6-C7 -6°; C2-C6-C7-C8 -71°; C6-C7-C8-O9 -61°; C7-C8-O9-H18 175° | 0.28 |

O=C(/C=C\Br)CCCO

| conformer | shape | energy above the lowest (kcal/mol) |
| --- | --- | --- |
| 1 | O1-C2-C3-C4 -178°; O1-C2-C6-C7 -2°; C2-C6-C7-C8 -84°; C6-C7-C8-O9 51°; C7-C8-O9-H18 40°; hydrogen bond O9-H···O1 2.13 Å | 0.00 |
| 2 | O1-C2-C3-C4 -5°; O1-C2-C6-C7 -1°; C2-C6-C7-C8 -84°; C6-C7-C8-O9 50°; C7-C8-O9-H18 40°; hydrogen bond O9-H···O1 2.12 Å | 0.35 |
| 3 | O1-C2-C3-C4 -175°; O1-C2-C6-C7 -5°; C2-C6-C7-C8 -72°; C6-C7-C8-O9 -61°; C7-C8-O9-H18 176° | 0.61 |
| 4 | O1-C2-C3-C4 179°; O1-C2-C6-C7 1°; C2-C6-C7-C8 -178°; C6-C7-C8-O9 60°; C7-C8-O9-H18 66° | 1.03 |